Geometry and vibrations, calculated (isolated molecules, Å, at the energy minimum)

**C#C[C@@H]1C[C@H](NC)CN1[C@H](N)C#N, C9H14N4**

27
C#C[C@@H]1C[C@H](NC)CN1[C@H](N)C#N C9H14N4
N 1.5184 1.2981 -0.9521
C 0.1703 1.5664 -0.4808
H -1.9022 1.1058 -0.8980
N 0.0070 -0.2181 0.9927
C 1.7090 1.5437 -2.3711
H 0.2898 -0.3562 3.0162
N -0.2028 -2.2450 2.3388
H 0.6651 -3.5083 -1.9950
C -0.3552 -0.8131 2.2644
H -0.0560 2.6135 -0.6838
H -0.8597 -2.7072 1.7232
C -1.7590 -0.4707 2.6304
H 0.9548 1.5775 1.5521
H -0.8235 1.7031 1.4313
N -2.8513 -0.1405 2.8195
H -1.8378 -0.9092 0.1755
H 1.7650 0.3428 -0.7234
C 0.0776 1.2467 0.9993
H -0.8047 0.4131 -2.0923
C -0.9261 0.6428 -1.0373
H 1.0750 0.9372 -3.0286
C -0.8322 -0.6242 -0.1559
H 2.7472 1.3487 -2.6306
C -0.2393 -1.7645 -0.8619
C 0.2410 -2.6910 -1.4661
H 1.5043 2.5936 -2.5810
H 0.7255 -2.4850 2.0145

Vibrational wavenumbers, cm⁻¹: 29, 57, 72, 102, 121, 139, 193, 211, 237, 248, 277, 292, 336, 369, 398, 463, 491, 510, 572, 600, 647, 661, 705, 760, 772, 805, 848, 872, 908, 935, 956, 980, 1032, 1061, 1085, 1128, 1141, 1161, 1166, 1177, 1190, 1224, 1244, 1263, 1293, 1321, 1334, 1362, 1369, 1374, 1400, 1414, 1460, 1488, 1501, 1507, 1517, 1529, 1667, 2170, 2279, 2976, 2985, 2996, 3069, 3070, 3073, 3080, 3107, 3124, 3137, 3460, 3506, 3521, 3591
Zero-point energy: 6.206 eV
Entropy at 298.15 K (vibrations below 60 cm^-1 counted as 60): 483.1 J/(mol K)
Rotational constants (GHz): 1.215, 0.604, 0.493

**C#C[C@@H]1C[C@@](NN)(B(O/C=N\O)OB(O)O)[C@@H](O)[C@]1(O)F, C8H14B2FN3O7**

35
C#C[C@@H]1C[C@@](NN)(B(O/C=N\O)OB(O)O)[C@@H](O)[C@]1(O)F C8H14B2FN3O7
H -1.9689 2.1645 -1.2913
F -0.5519 -3.5066 -0.3483
H -2.4944 0.2473 0.6025
H 1.6803 -1.8873 -0.6460
H 0.0362 -2.5294 2.2519
C 3.0115 0.8971 -0.9729
H -1.4677 2.3925 0.8932
O 0.6677 4.6754 0.3665
H -1.9114 0.6188 -1.8247
N 4.0005 0.2068 -1.3741
C -0.0539 -2.2991 0.1092
N -1.7885 0.8443 0.1853
C -0.2265 -0.4548 1.5747
O 0.8067 2.3882 -0.1764
H -1.7138 -1.3999 -0.8225
C -0.5415 -1.9649 1.5219
H -0.2962 -1.8208 -2.5206
O 3.6702 -1.1551 -1.4204
B 0.7145 1.0455 -0.2622
B 0.0898 3.4452 0.4092
H -0.8239 0.0692 2.3180
H 1.5208 4.6621 -0.0659
H 4.4937 -1.5532 -1.7094
H 3.1284 1.9665 -0.8953
C -3.1568 -2.3741 1.8367
H -4.1984 -2.5354 1.9670
O 1.3099 -2.3508 0.1187
C -0.5143 0.1066 0.1413
C -0.6473 -1.1713 -0.7301
O -0.0666 -1.0384 -2.0111
O 1.8315 0.3402 -0.6449
H 0.8249 -0.3373 1.8313
N -2.2889 1.2230 -1.1015
C -1.9694 -2.2208 1.6960
O -1.1062 3.3058 0.9942

Vibrational wavenumbers, cm⁻¹: 20, 44, 59, 64, 75, 78, 94, 104, 134, 144, 162, 168, 182, 208, 229, 242, 251, 258, 266, 284, 334, 344, 380, 387, 391, 419, 437, 453, 508, 513, 516, 523, 542, 571, 578, 615, 646, 657, 660, 669, 683, 696, 760, 802, 822, 863, 883, 891, 924, 940, 972, 992, 1014, 1022, 1028, 1040, 1049, 1100, 1120, 1139, 1163, 1170, 1188, 1203, 1232, 1244, 1268, 1285, 1312, 1327, 1340, 1357, 1364, 1372, 1389, 1406, 1407, 1425, 1440, 1487, 1512, 1516, 1693, 1726, 2174, 3029, 3074, 3100, 3130, 3238, 3257, 3458, 3462, 3491, 3559, 3719, 3814, 3850, 3904
Zero-point energy: 7.131 eV
Entropy at 298.15 K (vibrations below 60 cm^-1 counted as 60): 636.5 J/(mol K)
Rotational constants (GHz): 0.373, 0.290, 0.191